Conformers, calculated (isolated molecules, atoms numbered as in the SMILES, hydrogens last, machine-learned potential, ±0.1 kcal/mol):

**CC(=O)[C@H]1O[C@H](F)[C@H]([C@@H](NN)NO)[C@@H]1CCS**

{"conformer": "1", "shape": "C1-C2-C4-O5 16°; C6-C8-C9-N10 57°; C8-C9-N10-N11 66°; C9-N10-N11-H26 26°; C8-C9-N12-O13 -62°; hydrogen bond N11-H···O13 2.11 Å", "energy_above_the_lowest_kcal_per_mol": 0.00}
{"conformer": "2", "shape": "C1-C2-C4-O5 -28°; C6-C8-C9-N10 -59°; C8-C9-N10-N11 -180°; C9-N10-N11-H26 91°; C8-C9-N12-O13 -55°", "energy_above_the_lowest_kcal_per_mol": 0.46}
{"conformer": "3", "shape": "C1-C2-C4-O5 13°; C6-C8-C9-N10 52°; C8-C9-N10-N11 45°; C9-N10-N11-H26 164°; C8-C9-N12-O13 158°", "energy_above_the_lowest_kcal_per_mol": 1.24}
{"conformer": "4", "shape": "C1-C2-C4-O5 25°; C6-C8-C9-N10 -52°; C8-C9-N10-N11 -169°; C9-N10-N11-H26 -77°; C8-C9-N12-O13 -51°", "energy_above_the_lowest_kcal_per_mol": 1.59}
{"conformer": "5", "shape": "C1-C2-C4-O5 63°; C6-C8-C9-N10 -55°; C8-C9-N10-N11 -176°; C9-N10-N11-H26 156°; C8-C9-N12-O13 -101°", "energy_above_the_lowest_kcal_per_mol": 3.23}

**CC(=O)[C@H]1O[C@H](F)[C@@H]([C@H](NN)NO)[C@H]1CCS**

{"conformer": "1", "shape": "C1-C2-C4-O5 21°; C6-C8-C9-N10 50°; C8-C9-N10-N11 173°; C9-N10-N11-H26 -90°; C8-C9-N12-O13 56°", "energy_above_the_lowest_kcal_per_mol": 0.00}
{"conformer": "2", "shape": "C1-C2-C4-O5 21°; C6-C8-C9-N10 57°; C8-C9-N10-N11 173°; C9-N10-N11-H26 -139°; C8-C9-N12-O13 -71°", "energy_above_the_lowest_kcal_per_mol": 1.79}
{"conformer": "3", "shape": "C1-C2-C4-O5 21°; C6-C8-C9-N10 -166°; C8-C9-N10-N11 70°; C9-N10-N11-H26 -152°; C8-C9-N12-O13 -173°", "energy_above_the_lowest_kcal_per_mol": 3.02}
{"conformer": "4", "shape": "C1-C2-C4-O5 153°; C6-C8-C9-N10 -56°; C8-C9-N10-N11 -63°; C9-N10-N11-H26 -86°; C8-C9-N12-O13 -164°", "energy_above_the_lowest_kcal_per_mol": 4.51}
{"conformer": "5", "shape": "C1-C2-C4-O5 168°; C6-C8-C9-N10 60°; C8-C9-N10-N11 171°; C9-N10-N11-H26 -142°; C8-C9-N12-O13 -62°", "energy_above_the_lowest_kcal_per_mol": 6.41}

**CC(=O)[C@H]1O[C@H](F)[C@@H]([C@H](NN)NO)[C@@H]1CCS**

{"conformer": "1", "shape": "C1-C2-C4-O5 28°; C6-C8-C9-N10 -56°; C8-C9-N10-N11 -73°; C9-N10-N11-H26 147°; C8-C9-N12-O13 174°", "energy_above_the_lowest_kcal_per_mol": 0.00}
{"conformer": "2", "shape": "C1-C2-C4-O5 -23°; C6-C8-C9-N10 -63°; C8-C9-N10-N11 169°; C9-N10-N11-H26 76°; C8-C9-N12-O13 50°", "energy_above_the_lowest_kcal_per_mol": 0.46}
{"conformer": "3", "shape": "C1-C2-C4-O5 10°; C6-C8-C9-N10 -65°; C8-C9-N10-N11 -65°; C9-N10-N11-H26 -27°; C8-C9-N12-O13 62°; hydrogen bond N11-H···O13 2.12 Å", "energy_above_the_lowest_kcal_per_mol": 0.85}
{"conformer": "4", "shape": "C1-C2-C4-O5 156°; C6-C8-C9-N10 -63°; C8-C9-N10-N11 -74°; C9-N10-N11-H26 -95°; C8-C9-N12-O13 173°", "energy_above_the_lowest_kcal_per_mol": 1.81}
{"conformer": "5", "shape": "C1-C2-C4-O5 26°; C6-C8-C9-N10 -161°; C8-C9-N10-N11 -78°; C9-N10-N11-H26 149°; C8-C9-N12-O13 -180°", "energy_above_the_lowest_kcal_per_mol": 3.89}

**C=Cc1ccnc(C(C)=O)c1**

{"conformer": "1", "shape": "C1-C2-C3-C4 -178°; N6-C7-C8-C9 2°", "energy_above_the_lowest_kcal_per_mol": 0.00}
{"conformer": "2", "shape": "C1-C2-C3-C4 0°; N6-C7-C8-C9 1°", "energy_above_the_lowest_kcal_per_mol": 0.07}
{"conformer": "3", "shape": "C1-C2-C3-C4 174°; N6-C7-C8-C9 -180°", "energy_above_the_lowest_kcal_per_mol": 5.93}
{"conformer": "4", "shape": "C1-C2-C3-C4 0°; N6-C7-C8-C9 -176°", "energy_above_the_lowest_kcal_per_mol": 6.01}

**[C-]#[N+]CN(C)C**

{"conformer": "1", "shape": "N2-C3-N4-C5 -63°", "energy_above_the_lowest_kcal_per_mol": 0.00}
{"conformer": "2", "shape": "N2-C3-N4-C5 -172°", "energy_above_the_lowest_kcal_per_mol": 3.17}

**O=CCOC(=O)OCCl**

{"conformer": "1", "shape": "O1-C2-C3-O4 -3°; C2-C3-O4-C5 74°; C3-O4-C5-O6 8°; O4-C5-O7-C8 -176°; C5-O7-C8-Cl9 85°", "energy_above_the_lowest_kcal_per_mol": 0.00}
{"conformer": "2", "shape": "O1-C2-C3-O4 -178°; C2-C3-O4-C5 69°; C3-O4-C5-O6 -1°; O4-C5-O7-C8 174°; C5-O7-C8-Cl9 -83°", "energy_above_the_lowest_kcal_per_mol": 0.36}
{"conformer": "3", "shape": "O1-C2-C3-O4 1°; C2-C3-O4-C5 -74°; C3-O4-C5-O6 -6°; O4-C5-O7-C8 -177°; C5-O7-C8-Cl9 84°", "energy_above_the_lowest_kcal_per_mol": 0.65}
{"conformer": "4", "shape": "O1-C2-C3-O4 170°; C2-C3-O4-C5 171°; C3-O4-C5-O6 0°; O4-C5-O7-C8 175°; C5-O7-C8-Cl9 -83°", "energy_above_the_lowest_kcal_per_mol": 1.14}
{"conformer": "5", "shape": "O1-C2-C3-O4 2°; C2-C3-O4-C5 -73°; C3-O4-C5-O6 -7°; O4-C5-O7-C8 -180°; C5-O7-C8-Cl9 -176°", "energy_above_the_lowest_kcal_per_mol": 2.11}